**Conformers, calculated (isolated molecules, atoms numbered as in the SMILES, hydrogens last, ±0.4 kJ/mol)**

CC(=O)Nc1ccc2cc(Cl)oc2c1

{"conformer": "1", "shape": "C1-C2-N4-C5 178°; C2-N4-C5-C6 -179°", "energy_above_the_lowest_kj_per_mol": 0.00}
{"conformer": "2", "shape": "C1-C2-N4-C5 -178°; C2-N4-C5-C6 -3°", "energy_above_the_lowest_kj_per_mol": 3.19}
{"conformer": "3", "shape": "C1-C2-N4-C5 0°; C2-N4-C5-C6 180°", "energy_above_the_lowest_kj_per_mol": 16.58}
{"conformer": "4", "shape": "C1-C2-N4-C5 -1°; C2-N4-C5-C6 7°", "energy_above_the_lowest_kj_per_mol": 19.44}

CN(C)/C=C\C(=O)OCS(C)(=O)=O

{"conformer": "1", "shape": "C1-N2-C4-C5 16°; C4-C5-C6-O7 10°; C5-C6-O8-C9 -175°; C6-O8-C9-S10 97°; O8-C9-S10-C11 -63°", "energy_above_the_lowest_kj_per_mol": 0.00}
{"conformer": "2", "shape": "C1-N2-C4-C5 15°; C4-C5-C6-O7 9°; C5-C6-O8-C9 -175°; C6-O8-C9-S10 -101°; O8-C9-S10-C11 61°", "energy_above_the_lowest_kj_per_mol": 1.05}
{"conformer": "3", "shape": "C1-N2-C4-C5 -169°; C4-C5-C6-O7 -169°; C5-C6-O8-C9 176°; C6-O8-C9-S10 93°; O8-C9-S10-C11 -73°", "energy_above_the_lowest_kj_per_mol": 3.00}
{"conformer": "4", "shape": "C1-N2-C4-C5 169°; C4-C5-C6-O7 168°; C5-C6-O8-C9 -176°; C6-O8-C9-S10 -87°; O8-C9-S10-C11 86°", "energy_above_the_lowest_kj_per_mol": 3.14}

CO/C(CC(=O)O)=N/Cc1ccc(N)cc1

{"conformer": "1", "shape": "C1-O2-C3-C4 -179°; O2-C3-C4-C5 117°; C3-C4-C5-O6 135°; C4-C5-O7-H22 176°; C3-N8-C9-C10 99°", "energy_above_the_lowest_kj_per_mol": 0.00}
{"conformer": "2", "shape": "C1-O2-C3-C4 177°; O2-C3-C4-C5 -94°; C3-C4-C5-O6 -8°; C4-C5-O7-H22 179°; C3-N8-C9-C10 82°", "energy_above_the_lowest_kj_per_mol": 2.06}

CO/C(CC(=O)O)=N\Cc1ccc(N)cc1

{"conformer": "1", "shape": "C1-O2-C3-C4 0°; O2-C3-C4-C5 180°; C3-C4-C5-O6 -179°; C4-C5-O7-H22 0°; C3-N8-C9-C10 80°; hydrogen bond O7-H···N8 1.66 Å", "energy_above_the_lowest_kj_per_mol": 0.00}
{"conformer": "2", "shape": "C1-O2-C3-C4 1°; O2-C3-C4-C5 -179°; C3-C4-C5-O6 -179°; C4-C5-O7-H22 -1°; C3-N8-C9-C10 86°; hydrogen bond O7-H···N8 1.66 Å", "energy_above_the_lowest_kj_per_mol": 0.03}
{"conformer": "3", "shape": "C1-O2-C3-C4 1°; O2-C3-C4-C5 -178°; C3-C4-C5-O6 179°; C4-C5-O7-H22 0°; C3-N8-C9-C10 176°; hydrogen bond O7-H···N8 1.67 Å", "energy_above_the_lowest_kj_per_mol": 1.03}
{"conformer": "4", "shape": "C1-O2-C3-C4 -7°; O2-C3-C4-C5 -178°; C3-C4-C5-O6 178°; C4-C5-O7-H22 1°; C3-N8-C9-C10 -163°; hydrogen bond O7-H···N8 1.67 Å", "energy_above_the_lowest_kj_per_mol": 2.28}

O=C(/C=C/[C@@H](O)[C@@H]1CO1)Cc1ccccc1

{"conformer": "1", "shape": "O1-C2-C3-C4 -2°; C3-C4-C5-O6 -5°; C4-C5-O6-H20 163°; C4-C5-C7-C8 -88°; O1-C2-C10-C11 114°; hydrogen bond O6-H···O9 2.16 Å", "energy_above_the_lowest_kj_per_mol": 0.00}
{"conformer": "2", "shape": "O1-C2-C3-C4 7°; C3-C4-C5-O6 -1°; C4-C5-O6-H20 164°; C4-C5-C7-C8 -89°; O1-C2-C10-C11 117°; hydrogen bond O6-H···O9 2.19 Å", "energy_above_the_lowest_kj_per_mol": 0.42}
{"conformer": "3", "shape": "O1-C2-C3-C4 -178°; C3-C4-C5-O6 142°; C4-C5-O6-H20 158°; C4-C5-C7-C8 -82°; O1-C2-C10-C11 105°; hydrogen bond O6-H···O9 2.15 Å", "energy_above_the_lowest_kj_per_mol": 0.89}
{"conformer": "4", "shape": "O1-C2-C3-C4 179°; C3-C4-C5-O6 119°; C4-C5-O6-H20 73°; C4-C5-C7-C8 15°; O1-C2-C10-C11 108°", "energy_above_the_lowest_kj_per_mol": 3.96}
{"conformer": "5", "shape": "O1-C2-C3-C4 180°; C3-C4-C5-O6 -134°; C4-C5-O6-H20 167°; C4-C5-C7-C8 -86°; O1-C2-C10-C11 99°; hydrogen bond O6-H···O9 2.17 Å", "energy_above_the_lowest_kj_per_mol": 8.50}

O=C(/C=C\[C@@H](O)[C@@H]1CO1)Cc1ccccc1

{"conformer": "1", "shape": "O1-C2-C3-C4 17°; C3-C4-C5-O6 157°; C4-C5-O6-H20 162°; C4-C5-C7-C8 -84°; O1-C2-C10-C11 112°; hydrogen bond O6-H···O9 2.15 Å", "energy_above_the_lowest_kj_per_mol": 0.00}
{"conformer": "2", "shape": "O1-C2-C3-C4 12°; C3-C4-C5-O6 159°; C4-C5-O6-H20 162°; C4-C5-C7-C8 -84°; O1-C2-C10-C11 108°; hydrogen bond O6-H···O9 2.16 Å", "energy_above_the_lowest_kj_per_mol": 0.13}
{"conformer": "3", "shape": "O1-C2-C3-C4 17°; C3-C4-C5-O6 155°; C4-C5-O6-H20 163°; C4-C5-C7-C8 -84°; O1-C2-C10-C11 -114°; hydrogen bond O6-H···O9 2.17 Å", "energy_above_the_lowest_kj_per_mol": 0.97}
{"conformer": "4", "shape": "O1-C2-C3-C4 -16°; C3-C4-C5-O6 68°; C4-C5-O6-H20 -69°; C4-C5-C7-C8 138°; O1-C2-C10-C11 116°; hydrogen bond O6-H···O1 1.92 Å", "energy_above_the_lowest_kj_per_mol": 5.88}